Molecules relaxed and distorted, computed positions (nm). Atoms in the order of the SMILES, hydrogens last

O=C(O)CO[N+](=O)[O-]

Relaxed:
atom	x (nm)	y (nm)	z (nm)
O1	-0.1333	0.0259	-0.1114
C2	-0.0974	0.0541	-0.0008
O3	-0.1792	0.0908	0.0991
C4	0.0460	0.0560	0.0469
O5	0.1351	0.0106	-0.0532
N6	0.1234	-0.1289	-0.0767
O7	0.1912	-0.1656	-0.1677
O8	0.0508	-0.1909	-0.0036
H9	-0.2690	0.0898	0.0636
H10	0.0558	-0.0007	0.1391
H11	0.0766	0.1589	0.0646

72.5 kJ/mol higher:
atom	x (nm)	y (nm)	z (nm)
O1	-0.1336	0.0244	-0.1118
C2	-0.0968	0.0591	-0.0039
O3	-0.1795	0.0910	0.0981
C4	0.0472	0.0531	0.0485
O5	0.1491	0.0178	-0.0584
N6	0.1267	-0.1238	-0.0774
O7	0.1995	-0.1693	-0.1700
O8	0.0546	-0.1942	-0.0029
H9	-0.2690	0.0941	0.0648
H10	0.0509	-0.0016	0.1448
H11	0.0788	0.1566	0.0606

CC(C)[C@](C)(N)C#N

775.5 kJ/mol higher:
atom	x (nm)	y (nm)	z (nm)
C1	0.0290	0.0664	-0.1697
C2	0.0358	0.0848	-0.0206
C3	0.1772	0.0636	0.0357
C4	-0.0335	-0.0415	0.0434
C5	-0.2007	-0.0393	-0.0093
N6	-0.0583	-0.0272	0.1877
C7	0.0089	-0.1623	0.0134
N8	0.0562	-0.2933	-0.0147
H9	0.0703	-0.0523	-0.1956
H10	0.1100	0.1342	-0.2195
H11	-0.0485	0.0614	-0.2182
H12	-0.0020	0.1721	-0.0101
H13	0.2239	-0.0214	0.0151
H14	0.1819	0.1046	0.1450
H15	0.2239	0.1473	-0.0321
H16	-0.2240	0.0737	0.0055
H17	-0.1941	-0.0563	-0.1008
H18	-0.2533	-0.1013	0.0481
H19	-0.1039	-0.0772	0.2397
H20	0.0338	-0.0130	0.2366

Relaxed:
atom	x (nm)	y (nm)	z (nm)
C1	0.0345	0.0547	-0.1750
C2	0.0359	0.0701	-0.0233
C3	0.1798	0.0706	0.0272
C4	-0.0497	-0.0372	0.0475
C5	-0.1951	-0.0335	0.0010
N6	-0.0490	-0.0115	0.1913
C7	0.0062	-0.1714	0.0164
N8	0.0508	-0.2759	-0.0055
H9	0.0741	-0.0426	-0.2046
H10	0.0973	0.1312	-0.2201
H11	-0.0654	0.0652	-0.2168
H12	-0.0112	0.1649	0.0040
H13	0.2279	-0.0254	0.0080
H14	0.1862	0.0923	0.1337
H15	0.2369	0.1474	-0.0248
H16	-0.2339	0.0671	0.0156
H17	-0.2044	-0.0617	-0.1034
H18	-0.2547	-0.1030	0.0601
H19	-0.1097	-0.0773	0.2384
H20	0.0436	-0.0244	0.2299